Calculated enthalpies of homolysis (gas phase, 298.15 K, some bonds left out, machine-learned potential, ±0.5 kcal/mol)

CC=CCN[N+](=O)[O-]

bond: radicals formed | enthalpy of homolysis (kcal/mol)
- C-C: [CH3] (methyl radical) + [CH]=CCN[N+](=O)[O-] | 102.2
- C-C: [CH]=CC + [CH2]N[N+](=O)[O-] | 95.5
- C-N: [CH2]C=CC + [NH][N+](=O)[O-] | 76.4
- C-H: [CH2]C=CCN[N+](=O)[O-] + [H] (hydrogen atom) | 87.8
- C-H: C[C]=CCN[N+](=O)[O-] + [H] (hydrogen atom) | 108.1
- C-H: CC=[C]CN[N+](=O)[O-] + [H] (hydrogen atom) | 109.8
- C-H: CC=C[CH]N[N+](=O)[O-] + [H] (hydrogen atom) | 82.0
- N-H: CC=CC[N][N+](=O)[O-] + [H] (hydrogen atom) | 100.8
- N-N: CC=CC[NH] + O=[N+][O-] | 51.4

NCC(N)C(=O)OCCl

- C-N: [NH2] (amino radical) + [CH2]C(N)C(=O)OCCl | 88.1
- C-C: [CH2]N + N[CH]C(=O)OCCl | 65.2
- C-N: NC[CH]C(=O)OCCl + [NH2] (amino radical) | 81.8
- C-C: N[CH]CN + O=[C]OCCl | 86.5
- C-O: NCC(N)[C]=O + [O]CCl | 95.4
- C-Cl: [CH2]OC(=O)C(N)CN + [Cl] (chlorine atom) | 82.6
- N-H: [NH]CC(N)C(=O)OCCl + [H] (hydrogen atom) | 100.9
- C-H: N[CH]C(N)C(=O)OCCl + [H] (hydrogen atom) | 91.2
- C-H: NC[C](N)C(=O)OCCl + [H] (hydrogen atom) | 79.6
- N-H: [NH]C(CN)C(=O)OCCl + [H] (hydrogen atom) | 102.5
- C-H: NCC(N)C(=O)O[CH]Cl + [H] (hydrogen atom) | 98.8

O=C1CC(S)C(=O)N1

- C-S: O=C1[CH]CC(=O)N1 + [SH] (sulfanyl radical) | 67.4
- C-H: O=C1[CH]C(S)C(=O)N1 + [H] (hydrogen atom) | 95.6
- C-H: O=C1C[C](S)C(=O)N1 + [H] (hydrogen atom) | 82.9
- S-H: O=C1CC([S])C(=O)N1 + [H] (hydrogen atom) | 89.3

CS(=O)(=O)c1cncc(Cl)c1

- C-S: [CH3] (methyl radical) + O=[S](=O)c1cncc(Cl)c1 | 72.5
- C-S: C[S](=O)=O + Clc1c[c]cnc1 | 80.8
- C-Cl: CS(=O)(=O)c1c[c]cnc1 + [Cl] (chlorine atom) | 96.0
- C-H: [CH2]S(=O)(=O)c1cncc(Cl)c1 + [H] (hydrogen atom) | 104.4
- C-H: CS(=O)(=O)c1[c]ncc(Cl)c1 + [H] (hydrogen atom) | 109.3
- C-H: CS(=O)(=O)c1cn[c]c(Cl)c1 + [H] (hydrogen atom) | 109.1
- C-H: CS(=O)(=O)c1[c]c(Cl)cnc1 + [H] (hydrogen atom) | 115.6

OC1CCC1c1ccco1

- C-O: [OH] (hydroxyl radical) + [CH]1CCC1c1ccco1 | 99.2
- C-C: OC1[CH]CC1 + [c]1ccco1 | 114.6
- O-H: [O]C1CCC1c1ccco1 + [H] (hydrogen atom) | 104.2
- C-H: O[C]1CCC1c1ccco1 + [H] (hydrogen atom) | 96.8
- C-H: OC1[CH]CC1c1ccco1 + [H] (hydrogen atom) | 101.3
- C-H: OC1C[CH]C1c1ccco1 + [H] (hydrogen atom) | 101.6
- C-H: OC1CC[C]1c1ccco1 + [H] (hydrogen atom) | 87.1
- C-H: OC1CCC1c1[c]cco1 + [H] (hydrogen atom) | 120.0
- C-H: OC1CCC1c1c[c]co1 + [H] (hydrogen atom) | 119.7
- C-H: OC1CCC1c1cc[c]o1 + [H] (hydrogen atom) | 119.6

COCC(C)C(=O)NCC(C)(C)C

- C-O: [CH3] (methyl radical) + CC(C[O])C(=O)NCC(C)(C)C | 84.3
- C-O: C[O] (methoxy radical) + [CH2]C(C)C(=O)NCC(C)(C)C | 87.8
- C-C: [CH2]OC + C[CH]C(=O)NCC(C)(C)C | 81.9
- C-C: COC[CH]C(=O)NCC(C)(C)C + [CH3] (methyl radical) | 86.6
- C-C: C[CH]COC + CC(C)(C)CN[C]=O | 89.1
- C-N: COCC(C)[C]=O + CC(C)(C)C[NH] | 98.9
- C-N: COCC(C)C([NH])=O + [CH2]C(C)(C)C | 99.2
- C-C: [CH2]NC(=O)C(C)COC + C[C](C)C (tert-butyl radical) | 81.4
- C-C: COCC(C)C(=O)NC[C](C)C + [CH3] (methyl radical) | 88.8
- C-H: [CH2]OCC(C)C(=O)NCC(C)(C)C + [H] (hydrogen atom) | 96.9
- C-H: CO[CH]C(C)C(=O)NCC(C)(C)C + [H] (hydrogen atom) | 95.7
- C-H: COC[C](C)C(=O)NCC(C)(C)C + [H] (hydrogen atom) | 93.7
- C-H: [CH2]C(COC)C(=O)NCC(C)(C)C + [H] (hydrogen atom) | 101.9
- N-H: COCC(C)C(=O)[N]CC(C)(C)C + [H] (hydrogen atom) | 108.0
- C-H: COCC(C)C(=O)N[CH]C(C)(C)C + [H] (hydrogen atom) | 95.3
- C-H: [CH2]C(C)(C)CNC(=O)C(C)COC + [H] (hydrogen atom) | 102.4

[N-]=[N+]=CCC1CC1

- C-C: [CH]=[N+]=[N-] + [CH2]C1CC1 | 83.1
- C-C: [CH2]C=[N+]=[N-] + [CH]1CC1 | 80.2
- C-H: [N-]=[N+]=[C]CC1CC1 + [H] (hydrogen atom) | 95.3
- C-H: [N-]=[N+]=C[CH]C1CC1 + [H] (hydrogen atom) | 72.2
- C-H: [N-]=[N+]=CC[C]1CC1 + [H] (hydrogen atom) | 106.3
- C-H: [N-]=[N+]=CCC1[CH]C1 + [H] (hydrogen atom) | 108.9